## Tautomers (calculated, isolated molecules, 298.15 K, ±0.3 kcal/mol)

tautomer A,tautomer B,ΔH (A to B) (kcal/mol),ΔG (A to B) (kcal/mol),B at equilibrium (%)
COCNCC(=O)OC,COCNC=C(O)OC,23.6,23.7,<1
O=C(O)CC(F)F,OC(O)=CC(F)F,22.6,22.9,<1
O=C(C=CO)CS,O=CCC(=O)CS,4.7,3.4,<1
O=C(C=CO)CS,OC=CC(O)C=S,21.6,22.1,<1
O=C(C=CO)CS,OC=CC(O)=CS,10.4,10.6,<1
O=C(C=CO)CS,O=CC=C(O)CS,0.6,0.8,20